## Enthalpies of isomers (computed, gas phase, 298.15 K)

### C12H14O2 (±1 kJ/mol)

isomer: enthalpy above the lowest of these (kJ/mol)
- CO/C=C/[C@H]1C[C@@H]1Oc1ccccc1: 0
- CO/C=C/[C@H]1C[C@H]1Oc1ccccc1: 1
- CO/C=C\[C@H]1C[C@@H]1Oc1ccccc1: 4
- CO/C=C\[C@H]1C[C@H]1Oc1ccccc1: 5

### C7H10F4OS (±1 kJ/mol)

- C[C@H]1C[C@H](CF)S[C@H]1OC(F)(F)F: 0
- C[C@H]1C[C@@H](CF)S[C@H]1OC(F)(F)F: 1
- C[C@H]1C[C@H](CF)S[C@@H]1OC(F)(F)F: 4
- C[C@H]1C[C@@H](CF)S[C@@H]1OC(F)(F)F: 6

### C4H6ClF3N2O (±2 kJ/mol)

- O=C(NCCl)NCC(F)(F)F: 0
- N[C@H](C(=O)NCCl)C(F)(F)F: 32

### C4H8N2O2Si (±0.8 kJ/mol)

- NC(=O)[C@H]1NC(=O)[C@@H]1[SiH3]: 0
- NC(=O)[C@H]1NC(=O)[C@H]1[SiH3]: 3

### C11H21NO (±1 kJ/mol)

- CC(=O)N[C@H]1CCC[C@@H](C(C)C)C1: 0
- CC(=O)N[C@H]1CCC[C@H](C(C)C)C1: 4

### C5H10O (±0.7 kJ/mol)

- CCC/C=C\O: 0
- CCC/C=C/O: 1